Conformers, calculated (gas phase, atoms numbered as in the SMILES, hydrogens last, machine-learned potential, ±0.004 eV)

CC(=O)[C@@]12CC[C@]1(C(=O)C[C@H](C)c1cc(N)[nH]n1)COO2

conformer: shape | ΔE (eV)
1: C1-C2-C4-C5 147°; C6-C7-C8-O9 151°; C7-C8-C10-C11 -99°; C8-C10-C11-C12 -172°; C10-C11-C13-C14 61° | 0.000
2: C1-C2-C4-C5 159°; C6-C7-C8-O9 -7°; C7-C8-C10-C11 -154°; C8-C10-C11-C12 -176°; C10-C11-C13-C14 -174°; hydrogen bond N17-H···O3 2.21 Å | 0.004
3: C1-C2-C4-C5 160°; C6-C7-C8-O9 -174°; C7-C8-C10-C11 171°; C8-C10-C11-C12 -72°; C10-C11-C13-C14 -179° | 0.021
4: C1-C2-C4-C5 129°; C6-C7-C8-O9 -16°; C7-C8-C10-C11 -141°; C8-C10-C11-C12 -81°; C10-C11-C13-C14 175° | 0.073
5: C1-C2-C4-C5 140°; C6-C7-C8-O9 -21°; C7-C8-C10-C11 150°; C8-C10-C11-C12 72°; C10-C11-C13-C14 160° | 0.076

CN(C)/C=N/OC(=O)CF

1: C1-N2-C4-N5 7°; C4-N5-O6-C7 -178°; N5-O6-C7-O8 -180°; O6-C7-C9-F10 180° | 0.000
2: C1-N2-C4-N5 -7°; C4-N5-O6-C7 175°; N5-O6-C7-O8 -2°; O6-C7-C9-F10 -1° | 0.019
3: C1-N2-C4-N5 154°; C4-N5-O6-C7 -178°; N5-O6-C7-O8 2°; O6-C7-C9-F10 -178° | 0.040
4: C1-N2-C4-N5 154°; C4-N5-O6-C7 -168°; N5-O6-C7-O8 -170°; O6-C7-C9-F10 60° | 0.109

O=C(Nc1cnns1)N[C@@]12CCN[C@@H]1NC2

1: O1-C2-N3-C4 -1°; C2-N3-C4-C5 -180°; O1-C2-N9-C10 -178°; C2-N9-C10-C11 -174°; hydrogen bond N3-H···N15 1.95 Å | 0.000
2: O1-C2-N3-C4 0°; C2-N3-C4-C5 -180°; O1-C2-N9-C10 178°; C2-N9-C10-C11 -173°; hydrogen bond N3-H···N15 1.96 Å | 0.041
3: O1-C2-N3-C4 -2°; C2-N3-C4-C5 -177°; O1-C2-N9-C10 -5°; C2-N9-C10-C11 -169° | 0.095
4: O1-C2-N3-C4 -1°; C2-N3-C4-C5 -180°; O1-C2-N9-C10 -179°; C2-N9-C10-C11 -173°; hydrogen bond N3-H···N15 1.89 Å | 0.133
5: O1-C2-N3-C4 1°; C2-N3-C4-C5 178°; O1-C2-N9-C10 7°; C2-N9-C10-C11 -71° | 0.149

O=C(Nc1cnns1)N[C@@]12CCN[C@H]1NC2

1: O1-C2-N3-C4 -1°; C2-N3-C4-C5 -179°; O1-C2-N9-C10 -8°; C2-N9-C10-C11 88° | 0.000
2: O1-C2-N3-C4 0°; C2-N3-C4-C5 -179°; O1-C2-N9-C10 -12°; C2-N9-C10-C11 77° | 0.035
3: O1-C2-N3-C4 1°; C2-N3-C4-C5 178°; O1-C2-N9-C10 11°; C2-N9-C10-C11 78° | 0.091
4: O1-C2-N3-C4 1°; C2-N3-C4-C5 179°; O1-C2-N9-C10 171°; C2-N9-C10-C11 90° | 0.101
5: O1-C2-N3-C4 -157°; C2-N3-C4-C5 -179°; O1-C2-N9-C10 -4°; C2-N9-C10-C11 82° | 0.121

CCC[C@@H](Br)c1ccc(C#N)cc1

1: C1-C2-C3-C4 -178°; C2-C3-C4-Br5 175°; C3-C4-C6-C7 121° | 0.000
2: C1-C2-C3-C4 176°; C2-C3-C4-Br5 64°; C3-C4-C6-C7 -57° | 0.011
3: C1-C2-C3-C4 -60°; C2-C3-C4-Br5 180°; C3-C4-C6-C7 -53° | 0.014
4: C1-C2-C3-C4 56°; C2-C3-C4-Br5 60°; C3-C4-C6-C7 -60° | 0.015
5: C1-C2-C3-C4 178°; C2-C3-C4-Br5 -67°; C3-C4-C6-C7 92° | 0.049

CC(=O)[C@@H](O)/C=C/C(=O)S(C)(=O)=O

1: C1-C2-C4-O5 -177°; C2-C4-O5-H18 -4°; C2-C4-C6-C7 -114°; C6-C7-C8-O9 178°; C7-C8-S10-C11 -177°; hydrogen bond O5-H···O3 1.97 Å | 0.000
2: C1-C2-C4-O5 -179°; C2-C4-O5-H18 -1°; C2-C4-C6-C7 -116°; C6-C7-C8-O9 3°; C7-C8-S10-C11 -178°; hydrogen bond O5-H···O3 1.98 Å | 0.082
3: C1-C2-C4-O5 176°; C2-C4-O5-H18 1°; C2-C4-C6-C7 104°; C6-C7-C8-O9 -6°; C7-C8-S10-C11 180°; hydrogen bond O5-H···O3 1.96 Å | 0.110